Enthalpies of isomers of C11H10F3NO3 (computed, gas phase, 298.15 K, machine-learned potential, ±1.2 kJ/mol)

isomer	ΔH relative to the lowest isomer listed (kJ/mol)
COc1ccc([C@H]2NC(=O)[C@@H]2OC(F)(F)F)cc1	0
COc1ccc([C@H]2NC(=O)[C@H]2OC(F)(F)F)cc1	3